A distorted molecule, calculated positions (Å) and forces (eV/Å, ±0.009). Atoms in the order of the SMILES, hydrogens last

# CC(C)(C)[C@@H](O)COc1ccccc1

Energy above the relaxed shape: 0.622 eV

Positions:
C1 -3.607 1.176 -0.090
C2 -2.304 0.871 -0.720
C3 -2.476 -0.230 -1.773
C4 -1.776 2.151 -1.362
C5 -1.378 0.407 0.437
O6 -1.924 -0.695 1.029
C7 0.047 0.142 -0.047
O8 0.733 -0.264 1.133
C9 2.058 -0.723 0.991
C10 2.749 -0.720 -0.188
C11 4.044 -1.211 -0.233
C12 4.643 -1.668 0.956
C13 3.943 -1.650 2.132
C14 2.609 -1.180 2.192
H15 -4.348 1.516 -0.885
H16 -4.096 0.285 0.394
H17 -3.590 1.965 0.620
H18 -3.197 0.106 -2.505
H19 -2.780 -1.129 -1.304
H20 -1.558 -0.389 -2.303
H21 -1.531 2.912 -0.617
H22 -0.837 2.000 -1.940
H23 -2.470 2.544 -2.086
H24 -1.282 1.278 1.122
H25 -1.250 -1.056 1.653
H26 0.521 0.994 -0.468
H27 0.075 -0.685 -0.739
H28 2.274 -0.346 -1.112
H29 4.570 -1.188 -1.207
H30 5.657 -2.059 0.852
H31 4.415 -2.038 3.041
H32 2.092 -1.178 3.040

Forces:
C1 -3.294 -0.849 -0.926
C2 0.954 -0.306 0.130
C3 0.264 1.270 0.126
C4 1.409 -0.215 -0.284
C5 1.068 2.025 -1.543
O6 0.395 -1.562 1.473
C7 -0.441 -1.025 1.020
O8 1.367 -0.348 -0.082
C9 -2.046 0.418 1.715
C10 -0.234 0.340 -1.650
C11 0.420 0.086 0.050
C12 0.716 -0.033 -2.022
C13 -0.983 -0.060 1.338
C14 3.410 -0.315 -4.099
H15 0.805 -0.371 0.792
H16 0.682 0.808 -0.429
H17 0.331 0.703 0.768
H18 -0.358 -0.083 -0.141
H19 -0.416 -0.918 0.301
H20 0.562 -0.210 -0.270
H21 -0.275 0.027 0.001
H22 -0.487 -0.153 0.378
H23 -0.490 0.207 -0.052
H24 -0.227 -0.404 0.029
H25 -0.792 0.431 -0.746
H26 0.262 0.876 -0.384
H27 -0.126 -0.274 -0.483
H28 0.355 -0.269 0.673
H29 -0.213 -0.176 0.881
H30 -0.299 0.107 0.473
H31 -0.224 0.214 -0.318
H32 -2.097 0.060 3.281